Tautomers, calculated (isolated molecules, 298.15 K, ±0.6 kcal/mol)

| tautomer A | tautomer B | ΔH (A to B) (kcal/mol) | ΔG (A to B) (kcal/mol) | B at equilibrium (%) |
| --- | --- | --- | --- | --- |
| O=Cc1cccc(C(O)=NCO)c1 | O=Cc1cccc(C(=O)NCO)c1 | -12.6 | -12.8 | >99 |
| CC(C)CC=CC1=CC=CC(=S)C1 | CC(C)CC=Cc1cccc(S)c1 | -21.1 | -21.5 | >99 |
| CC(=O)C=NOC(=O)C=CO | CC(=O)C=NOC(=O)CC=O | 3.9 | 2.6 | 1 |
| C=C(O)C=NOC(=O)C=CO | CC(=O)C=NOC(=O)CC=O | -2.7 | -5.0 | >99 |
| C=C(O)C=NOC(=O)CC=O | CC(=O)C=NOC(=O)CC=O | -6.5 | -7.4 | >99 |
| C=C(O)C=NOC(O)=CC=O | CC(=O)C=NOC(=O)CC=O | -10.3 | -12.8 | >99 |
| CC(=O)Oc1cccc(C(O)=CCO)c1 | CC(=O)Oc1cccc(C(=O)CCO)c1 | -10.7 | -10.8 | >99 |
| C=C(O)Oc1cccc(C(=O)CCO)c1 | CC(=O)Oc1cccc(C(=O)CCO)c1 | -24.8 | -25.4 | >99 |
| C=C(O)Oc1cccc(C(O)=CCO)c1 | CC(=O)Oc1cccc(C(=O)CCO)c1 | -35.0 | -35.6 | >99 |